Conformers of COC/C=N/OC(=O)CCCO (computed, gas phase, atoms numbered as in the SMILES, hydrogens last, machine-learned potential, ±0.1 kcal/mol)

| conformer | shape | ΔE (kcal/mol) |
| --- | --- | --- |
| 1 | C1-O2-C3-C4 180°; O2-C3-C4-N5 128°; C4-N5-O6-C7 174°; N5-O6-C7-O8 1°; O6-C7-C9-C10 96°; hydrogen bond O12-H···O8 2.17 Å | 0.00 |
| 2 | C1-O2-C3-C4 -73°; O2-C3-C4-N5 120°; C4-N5-O6-C7 175°; N5-O6-C7-O8 -3°; O6-C7-C9-C10 168° | 0.21 |
| 3 | C1-O2-C3-C4 179°; O2-C3-C4-N5 131°; C4-N5-O6-C7 -180°; N5-O6-C7-O8 4°; O6-C7-C9-C10 -162°; hydrogen bond O12-H···O8 1.89 Å | 0.47 |
| 4 | C1-O2-C3-C4 177°; O2-C3-C4-N5 130°; C4-N5-O6-C7 173°; N5-O6-C7-O8 -4°; O6-C7-C9-C10 164° | 0.60 |
| 5 | C1-O2-C3-C4 -73°; O2-C3-C4-N5 123°; C4-N5-O6-C7 178°; N5-O6-C7-O8 -179°; O6-C7-C9-C10 176°; hydrogen bond O12-H···O8 1.91 Å | 0.80 |